**Reaction energies (computed, gas phase, 298.15 K, from a machine-learned potential, ±0.04 eV)**

| reaction | reaction enthalpy (eV) | ΔG (eV) |
| --- | --- | --- |
| CC(CCC(C)(C)C)Cc1ccccc1 + ClCl → CC(Cc1ccccc1)CC(Cl)C(C)(C)C + Cl | -1.378 | -1.347 |
| CC(CCC(C)(C)C)Cc1ccccc1 + ClCl → CC(CCC(C)(C)C)C(Cl)c1ccccc1 + Cl | -1.307 | -1.293 |
| CC(CCC(C)(C)C)Cc1ccccc1 + O[N+](=O)[O-] → CC(CCC(C)(C)C)Cc1cccc([N+](=O)[O-])c1 + O | -1.365 | -1.306 |
| CC(CCC(C)(C)C)Cc1ccccc1 + C → CC + CC(C)CCC(C)Cc1ccccc1 | 0.183 | 0.120 |
| CC(CCC(C)(C)C)N(C)C + C → CC + CN(C)CCCC(C)(C)C | 0.144 | 0.100 |
| CC(CCC(C)(C)C)N(C)C + ClCl → CN(C)C(C)(Cl)CCC(C)(C)C + Cl | -1.640 | -1.595 |
| CC(CCC(C)(C)C)N(C)C + ClCl → CC(CCC(C)(C)CCl)N(C)C + Cl | -1.277 | -1.239 |